# Bond strengths (calculated, gas phase, 298.15 K, from a machine-learned potential, ±0.5 kcal/mol)

## CC(=O)OCS(C)(=O)=O

bond: radicals formed; bond dissociation enthalpy (kcal/mol)
C-C: [CH3] (methyl radical) + CS(=O)(=O)CO[C]=O; 96.0
C-O: C[C]=O (acetyl radical) + CS(=O)(=O)C[O]; 99.7
C-O: CC([O])=O + [CH2]S(C)(=O)=O; 87.2
C-S: [CH2]OC(C)=O + C[S](=O)=O; 67.0
C-S: CC(=O)OC[S](=O)=O + [CH3] (methyl radical); 71.6
C-H: [CH2]C(=O)OCS(C)(=O)=O + [H] (hydrogen atom); 98.7
C-H: CC(=O)O[CH]S(C)(=O)=O + [H] (hydrogen atom); 99.8
C-H: [CH2]S(=O)(=O)COC(C)=O + [H] (hydrogen atom); 104.3

## O=C(NCCl)c1cccc(F)c1

C-N: O=[C]c1cccc(F)c1 + [NH]CCl; 95.6
C-N: [NH]C(=O)c1cccc(F)c1 + [CH2]Cl; 93.0
C-Cl: [CH2]NC(=O)c1cccc(F)c1 + [Cl] (chlorine atom); 77.4
C-C: O=[C]NCCl + Fc1c[c]ccc1; 101.8
C-F: O=C(NCCl)c1c[c]ccc1 + [F] (fluorine atom); 126.3
N-H: O=C([N]CCl)c1cccc(F)c1 + [H] (hydrogen atom); 108.3
C-H: O=C(N[CH]Cl)c1cccc(F)c1 + [H] (hydrogen atom); 94.3
C-H: O=C(NCCl)c1[c]ccc(F)c1 + [H] (hydrogen atom); 111.7
C-H: O=C(NCCl)c1c[c]cc(F)c1 + [H] (hydrogen atom); 113.4
C-H: O=C(NCCl)c1cc[c]c(F)c1 + [H] (hydrogen atom); 115.6
C-H: O=C(NCCl)c1[c]c(F)ccc1 + [H] (hydrogen atom); 116.1

## CC(C)CN(C)C(=O)CN(C)C

C-C: [CH3] (methyl radical) + C[CH]CN(C)C(=O)CN(C)C; 88.8
C-C: C[CH]C (isopropyl radical) + [CH2]N(C)C(=O)CN(C)C; 81.3
C-N: [CH2]C(C)C + C[N]C(=O)CN(C)C; 91.3
C-N: CC(C)C[N]C(=O)CN(C)C + [CH3] (methyl radical); 89.1
C-N: C[N]CC(C)C + CN(C)C[C]=O; 89.5
C-C: CC(C)CN(C)[C]=O + [CH2]N(C)C; 76.6
C-N: [CH2]C(=O)N(C)CC(C)C + C[N]C; 76.1
C-N: C[N]CC(=O)N(C)CC(C)C + [CH3] (methyl radical); 79.1
C-H: [CH2]C(C)CN(C)C(=O)CN(C)C + [H] (hydrogen atom); 102.0
C-H: C[C](C)CN(C)C(=O)CN(C)C + [H] (hydrogen atom); 96.9
C-H: CC(C)[CH]N(C)C(=O)CN(C)C + [H] (hydrogen atom); 96.5
C-H: [CH2]N(CC(C)C)C(=O)CN(C)C + [H] (hydrogen atom); 93.4
C-H: CC(C)CN(C)C(=O)[CH]N(C)C + [H] (hydrogen atom); 84.7
C-H: [CH2]N(C)CC(=O)N(C)CC(C)C + [H] (hydrogen atom); 92.7

## C=C(C)CCN=O

C-C: C=[C]CCN=O + [CH3] (methyl radical); 99.1
C-C: C=[C]C + [CH2]CN=O; 96.8
C-C: [CH2]C(=C)C + [CH2]N=O; 46.6
C-N: [CH2]CC(=C)C + [N]=O; 39.8
C-H: [CH]=C(C)CCN=O + [H] (hydrogen atom); 111.6
C-H: [CH2]C(=C)CCN=O + [H] (hydrogen atom); 88.1
C-H: C=C(C)[CH]CN=O + [H] (hydrogen atom); 86.6
C-H: C=C(C)C[CH]N=O + [H] (hydrogen atom); 68.2

## O=C(c1ccccc1)C1CO1

C-C: O=[C]C1CO1 + [c]1ccccc1 (phenyl radical); 97.3
C-C: O=[C]c1ccccc1 + [CH]1CO1; 86.4
C-H: O=C(c1[c]cccc1)C1CO1 + [H] (hydrogen atom); 110.8
C-H: O=C(c1c[c]ccc1)C1CO1 + [H] (hydrogen atom); 112.9
C-H: O=C(c1cc[c]cc1)C1CO1 + [H] (hydrogen atom); 112.8
C-H: O=C([C]1CO1)c1ccccc1 + [H] (hydrogen atom); 94.9
C-H: O=C(c1ccccc1)C1[CH]O1 + [H] (hydrogen atom); 104.2

## C#CC1CCNC(=O)C1

C-C: [C]#C + O=C1C[CH]CCN1; 123.4
C-H: [C]#CC1CCNC(=O)C1 + [H] (hydrogen atom); 133.3
C-H: C#C[C]1CCNC(=O)C1 + [H] (hydrogen atom); 87.1
C-H: C#CC1[CH]CNC(=O)C1 + [H] (hydrogen atom); 100.7
C-H: C#CC1C[CH]NC(=O)C1 + [H] (hydrogen atom); 90.9
N-H: C#CC1CC[N]C(=O)C1 + [H] (hydrogen atom); 107.9
C-H: C#CC1[CH]C(=O)NCC1 + [H] (hydrogen atom); 95.3

## CC(=O)NC1CCN(C(C)C)C1

C-C: [CH3] (methyl radical) + CC(C)N1CCC(N[C]=O)C1; 88.1
C-N: C[C]=O (acetyl radical) + CC(C)N1CCC([NH])C1; 96.8
C-N: CC([NH])=O + CC(C)N1C[CH]CC1; 95.2
C-N: CC(=O)NC1CC[N]C1 + C[CH]C (isopropyl radical); 78.4
C-C: C[CH]N1CCC(NC(C)=O)C1 + [CH3] (methyl radical); 82.5
C-H: [CH2]C(=O)NC1CCN(C(C)C)C1 + [H] (hydrogen atom); 98.8
N-H: CC(=O)[N]C1CCN(C(C)C)C1 + [H] (hydrogen atom); 107.9
C-H: CC(=O)N[C]1CCN(C(C)C)C1 + [H] (hydrogen atom); 94.9
C-H: CC(=O)NC1[CH]CN(C(C)C)C1 + [H] (hydrogen atom); 98.5
C-H: CC(=O)NC1C[CH]N(C(C)C)C1 + [H] (hydrogen atom); 91.4
C-H: C[C](C)N1CCC(NC(C)=O)C1 + [H] (hydrogen atom); 91.7
C-H: [CH2]C(C)N1CCC(NC(C)=O)C1 + [H] (hydrogen atom); 102.1
C-H: CC(=O)NC1[CH]N(C(C)C)CC1 + [H] (hydrogen atom); 90.4

## CC(=O)NCC#CCCN

C-C: [CH3] (methyl radical) + NCCC#CCN[C]=O; 88.6
C-N: C[C]=O (acetyl radical) + [NH]CC#CCCN; 96.4
C-N: CC([NH])=O + [CH2]C#CCCN; 82.2
C-C: [CH2]NC(C)=O + [C]#CCCN; 115.8
C-C: [C]#CCNC(C)=O + [CH2]CN; 126.3
C-C: [CH2]C#CCNC(C)=O + [CH2]N; 72.1
C-N: [CH2]CC#CCNC(C)=O + [NH2] (amino radical); 87.2
C-H: [CH2]C(=O)NCC#CCCN + [H] (hydrogen atom); 98.6
N-H: CC(=O)[N]CC#CCCN + [H] (hydrogen atom); 108.2
C-H: CC(=O)N[CH]C#CCCN + [H] (hydrogen atom); 82.2
C-H: CC(=O)NCC#C[CH]CN + [H] (hydrogen atom); 90.1
C-H: CC(=O)NCC#CC[CH]N + [H] (hydrogen atom); 93.6
N-H: CC(=O)NCC#CCC[NH] + [H] (hydrogen atom); 100.8